Bond strengths of C#CCBCC#N, calculated (isolated molecules, 298.15 K, some bonds left out, ±1.8 kJ/mol)

bond	radicals formed	bond dissociation enthalpy (kJ/mol)
C-C	[C]#C + [CH2]BCC#N	488.3
C-B	C#C[CH2] + [BH]CC#N	398.4
C-C	C#CCB[CH2] + [C]#N	475.5
C-H	[C]#CCBCC#N + hydrogen atom, [H]	551.1
C-H	C#C[CH]BCC#N + hydrogen atom, [H]	341.1
B-H	C#CC[B]CC#N + hydrogen atom, [H]	442.2
C-H	C#CCB[CH]C#N + hydrogen atom, [H]	368.3